Enthalpies of isomers of C5H7Cl, computed (isolated molecules, 298.15 K, ±0.7 kJ/mol):

| isomer | ΔH relative to the lowest isomer listed (kJ/mol) |
| --- | --- |
| C/C=C\C=C\Cl | 7 |
| C/C=C\C=C/Cl | 5 |
| C/C=C/C=C/Cl | 2 |
| C/C=C/C=C\Cl | 0 |